Calculated reaction thermochemistry (isolated molecules, 298.15 K, machine-learned potential, ±0.8 kcal/mol):

reaction: type, heat of reaction (kcal/mol), ΔG (kcal/mol)
- CC(=O)Nc1nc(NC(C)=O)c([N+](=O)[O-])o1 + O (water) = CC(=O)Nc1coc(NC(C)=O)n1 + O[N+](=O)[O-] (nitric acid): reverse of the nitration of the aromatic ring with nitric acid, 22.6, 20.5
- CC(=O)Nc1coc(N)n1 + CC(=O)O (acetic acid) = CC(=O)Nc1coc(NC(C)=O)n1 + O (water): reverse of the hydrolysis of the C(=O)-N bond, 1.6, 3.4
- CC(=O)Nc1nc(O)oc1[N+](=O)[O-] + O (water) = CC(=O)Nc1coc(O)n1 + O[N+](=O)[O-] (nitric acid): reverse of the nitration of the aromatic ring with nitric acid, 22.7, 20.6
- CC(=O)O (acetic acid) + Nc1coc(O)n1 = CC(=O)Nc1coc(O)n1 + O (water): reverse of the hydrolysis of the C(=O)-N bond, -4.5, -3.0